# Isomers of C9H9FO2, calculated (gas phase, 298.15 K, from a machine-learned potential, ±2 kJ/mol)

isomer	enthalpy above the lowest of these (kJ/mol)
CCOC(=O)c1cccc(F)c1	0.0
COC(=O)c1ccc(CF)cc1	18.6
CC(=O)Oc1ccc(CF)cc1	22.0
O=COCCc1ccc(F)cc1	30.5
O=C[C@@H](F)COc1ccccc1	120.7
COc1ccc([C@@H]2O[C@H]2F)cc1	177.9